## Calculated proton affinities of COC(c1c(F)cccc1C=NO)C(C)(C)C (gas phase, 298.15 K, ±3 kJ/mol)

ion formed                        atom  proton affinity (kJ/mol)
COC(c1c(F)cccc1C=[NH+]O)C(C)(C)C  N     920